# Calculated bond dissociation enthalpy by substituent (isolated molecules, 298.15 K, from a machine-learned potential, ±3 kJ/mol)

| substituent | molecule | product | bond dissociation enthalpy (kJ/mol) |
| --- | --- | --- | --- |
| dimethoxyphosphoryl | COP(=O)(CC(=O)NCOC(C)=O)OC | COP(=O)(CC([NH])=O)OC + [CH2]OC(C)=O | 423.2 |
| benzyl | CC(=O)OCNC(=O)CCc1ccccc1 | [CH2]OC(C)=O + [NH]C(=O)CCc1ccccc1 | 423.7 |
| sulfooxy | CC(=O)OCNC(=O)COS(=O)(=O)O | [CH2]OC(C)=O + [NH]C(=O)COS(=O)(=O)O | 430.3 |
| propynyl | CC#CCC(=O)NCOC(C)=O | CC#CCC([NH])=O + [CH2]OC(C)=O | 426.4 |
| H | CC(=O)NCOC(C)=O | CC([NH])=O + [CH2]OC(C)=O | 414.1 |
| carboxy | CC(=O)OCNC(=O)CC(=O)O | [CH2]OC(C)=O + [NH]C(=O)CC(=O)O | 422.7 |
| mercapto | CC(=O)OCNC(=O)CS | [CH2]OC(C)=O + [NH]C(=O)CS | 419.7 |
| cyclopropyl | CC(=O)OCNC(=O)CC1CC1 | [CH2]OC(C)=O + [NH]C(=O)CC1CC1 | 415.9 |
| hydroxymethyl | CC(=O)OCNC(=O)CCO | [CH2]OC(C)=O + [NH]C(=O)CCO | 420.1 |
| 4-nitrophenyl | CC(=O)OCNC(=O)Cc1ccc([N+](=O)[O-])cc1 | [CH2]OC(C)=O + [NH]C(=O)Cc1ccc([N+](=O)[O-])cc1 | 420.6 |
| methyl | CCC(=O)NCOC(C)=O | CCC([NH])=O + [CH2]OC(C)=O | 414.1 |
| azido | CC(=O)OCNC(=O)CN=[N+]=[N-] | [CH2]OC(C)=O + [N-]=[N+]=NCC([NH])=O | 422.6 |
| acetamido | CC(=O)NCC(=O)NCOC(C)=O | CC(=O)NCC([NH])=O + [CH2]OC(C)=O | 419.6 |
| 4-fluorophenyl | CC(=O)OCNC(=O)Cc1ccc(F)cc1 | [CH2]OC(C)=O + [NH]C(=O)Cc1ccc(F)cc1 | 419.3 |
| hydroxy | CC(=O)OCNC(=O)CO | [CH2]OC(C)=O + [NH]C(=O)CO | 418.9 |
| methylsulfonyloxy | CC(=O)OCNC(=O)COS(C)(=O)=O | [CH2]OC(C)=O + CS(=O)(=O)OCC([NH])=O | 428.2 |
| allyl | C=CCCC(=O)NCOC(C)=O | C=CCCC([NH])=O + [CH2]OC(C)=O | 416.5 |
| carbamoyl | CC(=O)OCNC(=O)CC(N)=O | [CH2]OC(C)=O + [NH]C(=O)CC(N)=O | 423.5 |
| methylthio | CSCC(=O)NCOC(C)=O | CSCC([NH])=O + [CH2]OC(C)=O | 412.3 |
| dimethylamino | CC(=O)OCNC(=O)CN(C)C | [CH2]OC(C)=O + CN(C)CC([NH])=O | 431.0 |

| substituent | molecule | product | bond dissociation enthalpy (kJ/mol) |
| --- | --- | --- | --- |
| methyl | Cc1cccc(C(=O)NCCO)c1 | Cc1[c]ccc(C(=O)NCCO)c1 + [H] | 472.0 |
| isopropyl | CC(C)c1cccc(C(=O)NCCO)c1 | CC(C)c1[c]ccc(C(=O)NCCO)c1 + [H] | 470.1 |
| vinyl | C=Cc1cccc(C(=O)NCCO)c1 | C=Cc1[c]ccc(C(=O)NCCO)c1 + [H] | 470.4 |
| H | O=C(NCCO)c1ccccc1 | O=C(NCCO)c1cc[c]cc1 + [H] | 472.7 |
| fluoro | O=C(NCCO)c1cccc(F)c1 | O=C(NCCO)c1cc[c]c(F)c1 + [H] | 483.2 |
| mercapto | O=C(NCCO)c1cccc(S)c1 | O=C(NCCO)c1cc[c]c(S)c1 + [H] | 474.6 |
| cyano | N#Cc1cccc(C(=O)NCCO)c1 | N#Cc1[c]ccc(C(=O)NCCO)c1 + [H] | 479.8 |
| trifluoromethyl | O=C(NCCO)c1cccc(C(F)(F)F)c1 | O=C(NCCO)c1cc[c]c(C(F)(F)F)c1 + [H] | 479.0 |
| hydroxy | O=C(NCCO)c1cccc(O)c1 | O=C(NCCO)c1cc[c]c(O)c1 + [H] | 481.7 |
| methoxy | COc1cccc(C(=O)NCCO)c1 | COc1[c]ccc(C(=O)NCCO)c1 + [H] | 472.1 |
| ethyl | CCc1cccc(C(=O)NCCO)c1 | CCc1[c]ccc(C(=O)NCCO)c1 + [H] | 472.0 |
| nitro | O=C(NCCO)c1cccc([N+](=O)[O-])c1 | O=C(NCCO)c1cc[c]c([N+](=O)[O-])c1 + [H] | 484.9 |
| ethynyl | C#Cc1cccc(C(=O)NCCO)c1 | C#Cc1[c]ccc(C(=O)NCCO)c1 + [H] | 478.1 |
| tert-butyl | CC(C)(C)c1cccc(C(=O)NCCO)c1 | CC(C)(C)c1[c]ccc(C(=O)NCCO)c1 + [H] | 467.0 |
| methoxycarbonyl | COC(=O)c1cccc(C(=O)NCCO)c1 | COC(=O)c1[c]ccc(C(=O)NCCO)c1 + [H] | 477.1 |
| hydroxymethyl | O=C(NCCO)c1cccc(CO)c1 | O=C(NCCO)c1cc[c]c(CO)c1 + [H] | 472.7 |
| cyclopropyl | O=C(NCCO)c1cccc(C2CC2)c1 | O=C(NCCO)c1cc[c]c(C2CC2)c1 + [H] | 469.7 |
| formyl | O=Cc1cccc(C(=O)NCCO)c1 | O=Cc1[c]ccc(C(=O)NCCO)c1 + [H] | 475.7 |
| carbamoyl | NC(=O)c1cccc(C(=O)NCCO)c1 | NC(=O)c1[c]ccc(C(=O)NCCO)c1 + [H] | 465.1 |
| aminomethyl | NCc1cccc(C(=O)NCCO)c1 | NCc1[c]ccc(C(=O)NCCO)c1 + [H] | 471.6 |

| substituent | molecule | product | bond dissociation enthalpy (kJ/mol) |
| --- | --- | --- | --- |
| 4-pyridyl | c1cc(CSCc2ccncc2)ccn1 | [CH](SCc1ccncc1)c1ccncc1 + [H] | 365.8 |
| 2-thienyl | c1csc(CSCc2ccncc2)c1 | [CH](SCc1cccs1)c1ccncc1 + [H] | 356.3 |
| acetoxy | CC(=O)OCSCc1ccncc1 | CC(=O)OCS[CH]c1ccncc1 + [H] | 356.7 |
| 4-cyanophenyl | N#Cc1ccc(CSCc2ccncc2)cc1 | N#Cc1ccc(CS[CH]c2ccncc2)cc1 + [H] | 357.6 |
| H | CSCc1ccncc1 | CS[CH]c1ccncc1 + [H] | 349.0 |
| 4-chlorophenyl | Clc1ccc(CSCc2ccncc2)cc1 | Clc1ccc(CS[CH]c2ccncc2)cc1 + [H] | 356.4 |
| benzyl | c1ccc(CCSCc2ccncc2)cc1 | [CH](SCCc1ccccc1)c1ccncc1 + [H] | 354.1 |